Calculated conformers (isolated molecules, atoms numbered as in the SMILES, hydrogens last, from a machine-learned potential, ±0.1 kcal/mol)

CSc1c[nH]c(/N=C\C2CCCCC2)c1

conformer	shape	energy above the lowest (kcal/mol)
1	C1-S2-C3-C4 103°; N5-C6-N7-C8 -166°; N7-C8-C9-C10 -90°; C8 on C9 equatorial	0.00
2	C1-S2-C3-C4 -106°; N5-C6-N7-C8 163°; N7-C8-C9-C10 -146°; C8 on C9 equatorial	0.02
3	C1-S2-C3-C4 99°; N5-C6-N7-C8 165°; N7-C8-C9-C10 -148°; C8 on C9 equatorial	0.02
4	C1-S2-C3-C4 0°; N5-C6-N7-C8 166°; N7-C8-C9-C10 -148°; C8 on C9 equatorial	1.13

CSc1c[nH]cc1N(/C=C/N(O)C(N)=O)C(C)=O

conformer	shape	energy above the lowest (kcal/mol)
1	C1-S2-C3-C4 113°; C6-C7-N8-C9 -82°; C7-N8-C9-C10 2°; C9-C10-N11-O12 14°; C10-N11-O12-H27 -99°	0.00
2	C1-S2-C3-C4 -111°; C6-C7-N8-C9 79°; C7-N8-C9-C10 3°; C9-C10-N11-O12 -10°; C10-N11-O12-H27 -62°	0.44
3	C1-S2-C3-C4 -119°; C6-C7-N8-C9 -101°; C7-N8-C9-C10 7°; C9-C10-N11-O12 14°; C10-N11-O12-H27 -99°	1.73
4	C1-S2-C3-C4 -142°; C6-C7-N8-C9 -114°; C7-N8-C9-C10 1°; C9-C10-N11-O12 -11°; C10-N11-O12-H27 166°; hydrogen bond O12-H···O15 1.92 Å	1.86
5	C1-S2-C3-C4 -116°; C6-C7-N8-C9 78°; C7-N8-C9-C10 -179°; C9-C10-N11-O12 -8°; C10-N11-O12-H27 -166°; hydrogen bond O12-H···O15 1.87 Å	2.56